Reaction enthalpies from bond strengths (computed, gas phase, 298.15 K, bond dissociation enthalpies in kJ/mol, machine-learned potential, ±3 kJ/mol):

NC(=O)CNc1cccc(Cc2ccccc2)c1 + Br -> Brc1cccc(Cc2ccccc2)c1 + NCC(N)=O; broken C-N in NC(=O)CNc1cccc(Cc2ccccc2)c1 423.6, Br-H in Br 364.7; formed C-Br in Brc1cccc(Cc2ccccc2)c1 343.7, N-H in NCC(N)=O 416.9; ΔH 788.3 - 760.6 = 27.7 kJ/mol

NC(=O)CNc1cccc([N+](=O)[O-])c1 + OO -> O + NC(=O)CNc1cc(O)cc([N+](=O)[O-])c1; broken H-C in NC(=O)CNc1cccc([N+](=O)[O-])c1 472.8, O-O in OO 209.5; formed H-O in O 496.4, C-O in NC(=O)CNc1cc(O)cc([N+](=O)[O-])c1 468.2; ΔH 682.3 - 964.6 = -282.3 kJ/mol

NC(=O)c1cccc(NCC(F)(F)F)c1 + [H][H] -> NC(=O)c1ccccc1 + NCC(F)(F)F; broken C-N in NC(=O)c1cccc(NCC(F)(F)F)c1 424.7, H-H in [H][H] 435.4; formed C-H in NC(=O)c1ccccc1 472.2, N-H in NCC(F)(F)F 432.0; ΔH 860.1 - 904.2 = -44.1 kJ/mol

NC(=O)c1cccc(NCCO)c1 + O -> NO + O=Cc1cccc(NCCO)c1; broken N-C in NC(=O)c1cccc(NCCO)c1 409.6, O-H in O 496.4; formed N-O in NO 265.9, C-H in O=Cc1cccc(NCCO)c1 381.0; ΔH 906.0 - 646.9 = 259.1 kJ/mol